## Reaction energies (computed, isolated molecules, 298.15 K, ±2 to 4 kJ/mol)

reaction: ΔH (kJ/mol); Gibbs energy of reaction (kJ/mol)
COC(=O)C(=O)c1ccc(C)cc1 + NO -> COC(=O)C(=NO)c1ccc(C)cc1 + O: -48; -42
COC(=O)C(=O)c1ccc(C)cc1 + C -> COC(=O)C=O + Cc1ccc(C)cc1: 46; 34
COC(=O)C(=O)c1ccc(C)cc1 + O -> CO + Cc1ccc(C(=O)C(=O)O)cc1: 12; 8
COC(=O)C(=O)c1ccc(C)cc1 + CN -> CN=C(C(=O)OC)c1ccc(C)cc1 + O: -17; -13
COC(=O)C(=O)c1ccc(C)cc1 + C -> COC(C)=O + Cc1ccc(C=O)cc1: -6; -18
COC(=O)C(=O)c1ccc(C)cc1 + ClCl -> COC(=O)C(=O)c1ccc(C)cc1Cl + Cl: -109; -106
COC(=O)C(=O)c1ccc(C)cc1 + ClCl -> Cc1ccc(C(=O)C(=O)OCCl)cc1 + Cl: -116; -113
COC(=O)C(=O)c1ccc(C)cc1 + [H][H] -> COC(=O)C(O)c1ccc(C)cc1: -83; -46
COC(=O)C(=O)c1ccc(Cl)cc1 + CN -> CN=C(C(=O)OC)c1ccc(Cl)cc1 + O: -19; -15
COC(=O)C(=O)c1ccc(Cl)cc1 + O -> COC(=O)C(O)(O)c1ccc(Cl)cc1: -33; 16
COC(=O)C(=O)c1ccc(Cl)cc1 + ClCl -> O=C(OCCl)C(=O)c1ccc(Cl)cc1 + Cl: -115; -112
COC(=O)C(=O)c1ccc(Cl)cc1 + CO -> COC(=O)C(O)(OC)c1ccc(Cl)cc1: -52; 3
COC(=O)C(=O)c1ccc(Cl)cc1 + C -> CC(=O)c1ccc(Cl)cc1 + COC=O: -2; -12
COC(=O)C(=O)c1ccc(Cl)cc1 + ClCl -> COC(=O)C(=O)c1ccc(Cl)c(Cl)c1 + Cl: -111; -108
COC(=O)C(=O)c1ccc(Cl)cc1 + C#N -> COC(=O)C(O)(C#N)c1ccc(Cl)cc1: -51; -3
COC(=O)C(=O)c1ccc(Cl)cc1 + [H][H] -> COC(=O)C(O)c1ccc(Cl)cc1: -86; -49
COCC(=O)C(=O)NC(C)=O + C -> CC + COCC(=O)C(=O)NC=O: 38; 35
COCC(=O)C(=O)NC(C)=O + NO -> COCC(=NO)C(=O)NC(C)=O + O: -43; -37
COCC(=O)C(=O)NC(C)=O + CO -> COCC(O)(OC)C(=O)NC(C)=O: -62; -6
COCC(=O)C(=O)NC(C)=O + [H][H] -> COCC(O)C(=O)NC(C)=O: -95; -58
COCC(=O)C(=O)NC(C)=O + O -> CC(=O)O + COCC(=O)C(N)=O: -17; -26
COCC(=O)C(=O)NC(C)=O + ClCl -> COCC(=O)C(=O)NC(=O)CCl + Cl: -88; -87
COCC(=O)C(=O)NC(C)=O + O -> CC(N)=O + COCC(=O)C(=O)O: 5; -7
COCC(=O)C(=O)NC(C)=O + O -> COCC(O)(O)C(=O)NC(C)=O: -42; 8
COCC(=O)C=O + C#N -> COCC(O)(C#N)C=O: -65; -18
COCC(=O)C=O + CN -> CN=C(C=O)COC + O: -27; -21
COCC(=O)C=O + CO -> COCC(O)(C=O)OC: -61; -6
COCC(=O)C=O + [H][H] -> COCC(=O)CO: -107; -70
COCC(=O)C=O + C -> CC=O + COCC=O: 9; -1
COCC(=O)C=O + ClCl -> O=CC(=O)COCCl + Cl: -134; -131
COCC(=O)C=O + NO -> COCC(C=O)=NO + O: -64; -56
COCC(=O)C=O + C -> CC(=O)C=O + COC: 5; -3
COc1ccc(C(=O)C(=O)CC(=O)O)cc1 + NO -> COc1ccc(C(=NO)C(=O)CC(=O)O)cc1 + O: -46; -38
COc1ccc(C(=O)C(=O)CC(=O)O)cc1 + O[N+](=O)[O-] -> COc1ccc(C(=O)C(=O)CC(=O)O)c([N+](=O)[O-])c1 + O: -106; -97
COc1ccc(C(=O)C(=O)CC(=O)O)cc1 + CN -> CNC(=O)CC(=O)C(=O)c1ccc(OC)cc1 + O: -32; -30
COc1ccc(C(=O)C(=O)CC(=O)O)cc1 -> COc1ccc(C(=O)C(C)=O)cc1 + O=C=O: -36; -83
COc1ccc(C(=O)C(=O)CC(=O)O)cc1 + [H][H] -> COc1ccc(C(=O)C(O)CC(=O)O)cc1: -88; -47
COc1ccc(C(=O)C(=O)CC(=O)O)cc1 + CO -> COc1ccc(C(=O)C(O)(CC(=O)O)OC)cc1: -53; 4
COc1ccc(C(=O)C(=O)CC(=O)O)cc1 + O -> COc1ccc(C(O)(O)C(=O)CC(=O)O)cc1: -24; 27
COc1ccc(C(=O)C(=O)CC(=O)O)cc1 + CN -> CN=C(C(=O)CC(=O)O)c1ccc(OC)cc1 + O: -10; -4
COc1ccc(C(=O)C=O)cc1 + C#N -> COc1ccc(C(O)(C#N)C=O)cc1: -45; 3
COc1ccc(C(=O)C=O)cc1 + C#N -> COc1ccc(C(=O)C(O)C#N)cc1: -76; -27
COc1ccc(C(=O)C=O)cc1 + C -> CC=O + COc1ccc(C=O)cc1: 5; -3
COc1ccc(C(=O)C=O)cc1 + NO -> COc1ccc(C(C=O)=NO)cc1 + O: -54; -45
COc1ccc(C(=O)C=O)cc1 + CN -> CN=CC(=O)c1ccc(OC)cc1 + O: -32; -26
COc1ccc(C(=O)C=O)cc1 + CN -> CN=C(C=O)c1ccc(OC)cc1 + O: -16; -9
COc1ccc(C(=O)C=O)cc1 + C -> COc1ccc(C)cc1 + O=CC=O: 52; 42
COc1ccc(C(=O)C=O)cc1 + O -> COc1ccc(C(=O)C(O)O)cc1: -46; 3
CP(C)C(=O)C(=O)C1CCC1 + NO -> CP(C)C(=NO)C(=O)C1CCC1 + O: -56; -46
CP(C)C(=O)C(=O)C1CCC1 + [H][H] -> CCC(C)C(=O)C(=O)P(C)C: -147; -115
CP(C)C(=O)C(=O)C1CCC1 + C#N -> CP(C)C(=O)C(O)(C#N)C1CCC1: -58; -8
CP(C)C(=O)C(=O)C1CCC1 + ClCl -> CP(CCl)C(=O)C(=O)C1CCC1 + Cl: -116; -112
CP(C)C(=O)C(=O)C1CCC1 + [H][H] -> CP(C)C(O)C(=O)C1CCC1: -95; -55
CP(C)C(=O)C(=O)C1CCC1 + CN -> CN=C(C(=O)C1CCC1)P(C)C + O: -12; -5
CP(C)C(=O)C(=O)C1CCC1 + ClCl -> CP(C)C(=O)C(=O)C1(Cl)CCC1 + Cl: -123; -120
CP(C)C(=O)C(=O)C1CCC1 + [H][H] -> CP(C)C(=O)C(O)C1CCC1: -76; -36
CP(C)C(=O)C(=O)F + [H][H] -> CP(C)C(O)C(=O)F: -98; -59
CP(C)C(=O)C(=O)F + C -> CC(=O)F + CP(C)C=O: -4; -15
CP(C)C(=O)C(=O)F + ClCl -> CP(CCl)C(=O)C(=O)F + Cl: -110; -107
CP(C)C(=O)C(=O)F + C -> CC(=O)P(C)C + O=CF: 11; 3
CP(C)C(=O)C(=O)F + C#N -> CP(C)C(O)(C#N)C(=O)F: -61; -12
CP(C)C(=O)C(=O)F + NO -> CP(C)C(=NO)C(=O)F + O: -60; -51
CP(C)C(=O)C(=O)F + O -> CP(C)C(O)(O)C(=O)F: -31; 18
CP(C)C(=O)C(=O)F + CO -> COC(O)(C(=O)F)P(C)C: -47; 8